**Calculated enthalpies of isomers (gas phase, 298.15 K)**

C15H29N3 (±0.8 kcal/mol)

isomer: enthalpy above the lowest of these (kcal/mol)
- C1CNCC[C@H](CCN2CC[C@@H]3CCCN[C@@H]32)C1: 3.9
- CN([C@H]1CCCCN1)[C@H]1CCC[C@@H]2CCCN[C@H]21: 0.0

C10H18N2O2 (±0.2 kcal/mol)

- O=C(O)[C@]12CCCCC[C@H]1NCNC2: 5.5
- O=C(O)[C@]12CCCCC[C@@H]1NCNC2: 0.0